Conformers of CSCN(C)/C=C/P(C)C (computed, isolated molecules, atoms numbered as in the SMILES, hydrogens last, ±0.4 kJ/mol):

| conformer | shape | relative energy (kJ/mol) |
| --- | --- | --- |
| 1 | C1-S2-C3-N4 -68°; S2-C3-N4-C5 -63°; C3-N4-C6-C7 -159°; C6-C7-P8-C9 -132° | 0.0 |
| 2 | C1-S2-C3-N4 61°; S2-C3-N4-C5 -126°; C3-N4-C6-C7 -10°; C6-C7-P8-C9 130° | 13.1 |
| 3 | C1-S2-C3-N4 -67°; S2-C3-N4-C5 -63°; C3-N4-C6-C7 -159°; C6-C7-P8-C9 -54° | 13.3 |